**Stick-man of single atoms of Br and K, K11Br9, computed**

Start (Å):
K (1.81, 3.01, 0.03); K (-1.92, 3.13, 0.09); K (-3.58, -0.13, 0.02); K (-1.87, -3.05, 0.05); K (1.76, -3.01, -0.02); Br (0.08, -7.00, 0.05); Br (-0.03, -10.63, 0.01); Br (-0.06, -14.19, -0.08); K (-8.27, -1.90, 0.09); K (-5.56, -3.53, -0.01); K (-2.88, -5.37, -0.12); K (2.76, -5.56, -0.02); K (5.47, -3.96, -0.11); K (8.28, -2.36, 0.00); Br (-6.00, -23.53, -0.02); Br (-4.31, -20.96, -0.06); Br (-2.52, -18.37, -0.02); Br (2.58, -18.21, 0.07); Br (4.13, -21.02, 0.04); Br (5.84, -23.65, -0.00)

Relaxed: K11Br9
Energy released: 33.5 eV, ±2%